Calculated heats of reaction (isolated molecules, 298.15 K, ±1.7 to 3 kJ/mol)

| reaction | ΔH (kJ/mol) |
| --- | --- |
| N=CC=CCCl + hydrogen bromide (Br) → N=CCC(Br)CCl | -58.1 |
| N=CC=CCCl + water (O) → N=CCC(O)CCl | -41.4 |
| N=CC=CCCl + water (O) → N=CC(O)CCCl | -45.7 |
| N=CC=CCCl + hydrogen ([H][H]) → NCC=CCCl | -82.3 |
| N=CC=CCCl + water (O) → N=CC=CCO + hydrogen chloride (Cl) | 24.0 |
| N=CC=CCCl + methane (C) → C=CCCl + CC=N | 32.0 |
| N=CC=CCCl + hydrogen chloride (Cl) → N=CCC(Cl)CCl | -53.5 |
| N=CC=CCCl + hydrogen chloride (Cl) → N=CC(Cl)CCCl | -50.3 |
| N=CC=CCN + hydrogen chloride (Cl) → N=CCC(Cl)CN | -57.8 |
| N=CC=CCN + bromine (BrBr) → N=CC(Br)C(Br)CN | -105.4 |
| N=CC=CCN + water (O) → N=CCC(O)CN | -45.0 |
| N=CC=CCN + hydrogen bromide (Br) → N=CCC(Br)CN | -61.6 |
| N=CC=CCN + methane (C) → C=N + CC=CCN | 46.7 |
| N=CC=CCN + 1,3-butadiene (C=CC=C) → N=CC1CC=CCC1CN | -155.8 |
| N=CC=CCN + methane (C) → C=CCN + CC=N | 33.3 |
| N=CC=CCN + water (O) → N=CC(O)CCN | -39.8 |
| N=CC=CCc1ccccc1 + 1,3-butadiene (C=CC=C) → N=CC1CC=CCC1Cc1ccccc1 | -152.6 |
| N=CC=CCc1ccccc1 + hydrogen bromide (Br) → N=CCC(Br)Cc1ccccc1 | -61.1 |
| N=CC=CCc1ccccc1 + hydrogen ([H][H]) → NCC=CCc1ccccc1 | -78.5 |
| N=CC=CCc1ccccc1 + hydrogen chloride (Cl) → N=CCC(Cl)Cc1ccccc1 | -53.2 |
| N=CC=CCc1ccccc1 + water (O) → N=CCC(O)Cc1ccccc1 | -41.9 |
| N=CC=CCc1ccccc1 + hydrogen bromide (Br) → N=CC(Br)CCc1ccccc1 | -55.8 |
| N=CC=CCc1ccccc1 + bromine (BrBr) → N=CC(Br)C(Br)Cc1ccccc1 | -102.9 |
| N=CC=CCc1ccccc1 + hydrogen chloride (Cl) → N=CC(Cl)CCc1ccccc1 | -48.9 |
| N=CC=CN + methane (C) → C=CN + CC=N | 59.3 |
| N=CC=CN + bromine (BrBr) → N=CC(Br)C(N)Br | -73.5 |
| N=CC=CN + hydrogen bromide (Br) → N=CCC(N)Br | -28.9 |
| N=CC=CN + 1,3-butadiene (C=CC=C) → N=CC1CC=CCC1N | -109.2 |
| N=CC=CN + hydrogen ([H][H]) → NC=CCN | -57.1 |
| N=CC=CN + hydrogen chloride (Cl) → N=CCC(N)Cl | -22.5 |
| N=CC=CN + hydrogen ([H][H]) → N=CCCN | -60.3 |
| N=CC=CN + hydrogen bromide (Br) → N=CC(Br)CN | -11.7 |